# Reaction thermochemistry, calculated (isolated molecules, 298.15 K, ±0.02 to 0.04 eV)

reaction: reaction enthalpy (eV) | ΔG (eV)
CC(=O)C1CC(C(F)(F)F)OC1=O + methylamine (CN) ⇌ CN=C(C)C1CC(C(F)(F)F)OC1=O + water (O): -0.068 | -0.031
CC(=O)C1CC(C(F)(F)F)OC1=O + water (O) ⇌ CC(O)(O)C1CC(C(F)(F)F)OC1=O: -0.377 | 0.163
CC(=O)C1CC(C(F)(F)F)OC1=O + methanol (CO) ⇌ COC(C)(O)C1CC(C(F)(F)F)OC1=O: -0.534 | 0.071
CC(=O)C1CC(C(F)(F)F)OC1=O + chlorine (ClCl) ⇌ CC(=O)C1C(=O)OC(C(F)(F)F)C1Cl + hydrogen chloride (Cl): -1.079 | -1.047
N#CC1CCN(C=O)C1 + chlorine (ClCl) ⇌ N#CC1(Cl)CCN(C=O)C1 + hydrogen chloride (Cl): -1.103 | -1.070
N#CC1CCN(C=O)C1 + water (O) ⇌ NC(=O)C1CCN(C=O)C1: -0.808 | -0.340
N#CC1CCN(C=O)C1 + chlorine (ClCl) ⇌ N#CC1CCN(C=O)C1Cl + hydrogen chloride (Cl): -1.321 | -1.293
N#CC1CCN(C=O)C1 + hydrogen peroxide (OO) ⇌ N#CC1CCN(C(=O)O)C1 + water (O): -3.636 | -3.583
CC(=O)OCC(=O)NCC(C)(C)C + chlorine (ClCl) ⇌ CC(=O)OC(Cl)C(=O)NCC(C)(C)C + hydrogen chloride (Cl): -1.192 | -1.146
CC(=O)OCC(=O)NCC(C)(C)C + chlorine (ClCl) ⇌ CC(=O)OCC(=O)NCC(C)(C)CCl + hydrogen chloride (Cl): -1.289 | -1.273
CC(=O)OCC(=O)NCC(C)(C)C + methane (C) ⇌ isobutane (CC(C)C) + CCNC(=O)COC(C)=O: 0.256 | 0.120
CC(=O)OCC(=O)NCC(C)(C)C + methane (C) ⇌ CC(=O)NCC(C)(C)C + methyl acetate (COC(C)=O): 0.162 | -0.012
C=COC(C=CC1CCC1)c1ccncc1 + nitric acid (O[N+](=O)[O-]) ⇌ C=COC(C=CC1CCC1)c1ccnc([N+](=O)[O-])c1 + water (O): -1.242 | -1.146
C=COC(C=CC1CCC1)c1ccncc1 + water (O) ⇌ OCCOC(C=CC1CCC1)c1ccncc1: -0.286 | 0.197
C=COC(C=CC1CCC1)c1ccncc1 + bromine (BrBr) ⇌ C=COC(c1ccncc1)C(Br)C(Br)C1CCC1: -1.216 | -0.696
C=COC(C=CC1CCC1)c1ccncc1 + bromine (BrBr) ⇌ BrCC(Br)OC(C=CC1CCC1)c1ccncc1: -1.281 | -0.764
CC(C)(C)C1CC(Cl)CCC1=O ⇌ CC(C)(C)C1C=CCCC1=O + hydrogen chloride (Cl): 0.658 | 0.177
CC(C)(C)C1CC(Cl)CCC1=O + hydroxylamine (NO) ⇌ CC(C)(C)C1CC(Cl)CCC1=NO + water (O): -0.396 | -0.332
CC(C)(C)C1CC(Cl)CCC1=O + methanol (CO) ⇌ COC1(O)CCC(Cl)CC1C(C)(C)C: -0.214 | 0.369
CC(C)(C)C1CC(Cl)CCC1=O + chlorine (ClCl) ⇌ CC(C)(C)C1CC(Cl)C(Cl)CC1=O + hydrogen chloride (Cl): -1.284 | -1.250
CC(=O)NCOC(=O)NCCO + water (O) ⇌ CC(=O)NCO + O=C(O)NCCO: 0.122 | 0.048
CC(=O)NCOC(=O)NCCO + water (O) ⇌ CC(=O)NCOC(=O)O + ethanolamine (NCCO): 0.491 | 0.403
CC(=O)NCOC(=O)NCCO ⇌ CC(=O)NCOC(=O)NCC=O + hydrogen ([H][H]): 0.838 | 0.489
CC(=O)NCOC(=O)NCCO + chlorine (ClCl) ⇌ CC(=O)NCOC(=O)NC(Cl)CO + hydrogen chloride (Cl): -1.357 | -1.314
COC(=O)CC=NCC1CC1 + hydrogen ([H][H]) ⇌ CCCCN=CCC(=O)OC: -1.566 | -1.242
COC(=O)CC=NCC1CC1 + chlorine (ClCl) ⇌ O=C(CC=NCC1CC1)OCCl + hydrogen chloride (Cl): -1.223 | -1.186
COC(=O)CC=NCC1CC1 + water (O) ⇌ methanol (CO) + O=C(O)CC=NCC1CC1: 0.158 | 0.120
COC(=O)CC=NCC1CC1 + methane (C) ⇌ CCC=NCC1CC1 + methyl formate (COC=O): 0.362 | 0.262
OCCc1cnn[nH]1 + nitric acid (O[N+](=O)[O-]) ⇌ O=[N+]([O-])c1nn[nH]c1CCO + water (O): -1.142 | -1.075
OCCc1cnn[nH]1 ⇌ O=CCc1cnn[nH]1 + hydrogen ([H][H]): 0.836 | 0.455
OCCc1cnn[nH]1 + chlorine (ClCl) ⇌ OCC(Cl)c1cnn[nH]1 + hydrogen chloride (Cl): -1.238 | -1.197
OCCc1cnn[nH]1 + methane (C) ⇌ ethanol (CCO) + Cc1cnn[nH]1: 0.212 | 0.095
NCCN=CCCl + methane (C) ⇌ C=NCCN + chloroethane (CCCl): 0.266 | 0.186
NCCN=CCCl + water (O) ⇌ NCCN=CCO + hydrogen chloride (Cl): 0.115 | 0.146
NCCN=CCCl + hydrogen ([H][H]) ⇌ NCCNCCCl: -0.955 | -0.576
NCCN=CCCl + chlorine (ClCl) ⇌ NCCN=CC(Cl)Cl + hydrogen chloride (Cl): -1.147 | -1.120
C#CCC(C=C)OC=C + water (O) ⇌ C#CCC(C=C)OC(C)O: -0.729 | -0.258
C#CCC(C=C)OC=C + hydrogen bromide (Br) ⇌ C#CCC(OC=C)C(C)Br: -0.848 | -0.367
C#CCC(C=C)OC=C + bromine (BrBr) ⇌ C#CCC(OC=C)C(Br)CBr: -1.207 | -0.700
C#CCC(C=C)OC=C + methane (C) ⇌ C#CCCOC=C + propene (C=CC): 0.171 | 0.063
CC(=O)c1nc(C#N)cs1 + water (O) ⇌ CC(O)(O)c1nc(C#N)cs1: -0.147 | 0.376
CC(=O)c1nc(C#N)cs1 + chlorine (ClCl) ⇌ CC(=O)c1nc(C#N)c(Cl)s1 + hydrogen chloride (Cl): -1.016 | -0.998
CC(=O)c1nc(C#N)cs1 + chlorine (ClCl) ⇌ N#Cc1csc(C(=O)CCl)n1 + hydrogen chloride (Cl): -0.991 | -0.964
CC(=O)c1nc(C#N)cs1 + nitric acid (O[N+](=O)[O-]) ⇌ CC(=O)c1nc(C#N)c([N+](=O)[O-])s1 + water (O): -0.768 | -0.713
OCc1nnns1 + methane (C) ⇌ methanol (CO) + Cc1nnns1: 0.139 | 0.048
OCc1nnns1 ⇌ O=Cc1nnns1 + hydrogen ([H][H]): 0.866 | 0.512
OCc1nnns1 + chlorine (ClCl) ⇌ OC(Cl)c1nnns1 + hydrogen chloride (Cl): -1.311 | -1.260